Calculated geometry (gas phase, Å, at the energy minimum)

OCc1coc(F)n1, C4H4FNO2

12
OCc1coc(F)n1 C4H4FNO2
O -0.31 -0.48 -2.28
C -0.79 0.40 -1.28
C -0.16 0.11 0.04
C -0.71 -0.24 1.22
O 0.32 -0.41 2.13
C 1.40 -0.15 1.40
F 2.53 -0.25 2.04
N 1.23 0.16 0.18
H 0.65 -0.42 -2.28
H -0.60 1.44 -1.55
H -1.86 0.25 -1.22
H -1.70 -0.40 1.59

Rotational constants (GHz): 5.170, 1.362, 1.131

OCc1nc(Br)co1, C4H4BrNO2

12
OCc1nc(Br)co1 C4H4BrNO2
O 1.35 0.37 2.13
C 1.46 -0.36 0.93
C 0.27 -0.13 0.06
N -0.73 0.64 0.34
C -1.55 0.51 -0.77
Br -3.16 1.42 -0.91
C -0.99 -0.33 -1.66
O 0.20 -0.76 -1.13
H 0.52 0.86 2.09
H 1.54 -1.43 1.15
H 2.36 -0.07 0.39
H -1.28 -0.71 -2.62

Rotational constants (GHz): 3.770, 0.668, 0.570

OCc1ncco1, C4H5NO2

12
OCc1ncco1 C4H5NO2
O 1.39 -1.67 -1.26
C 1.27 -1.16 0.04
C 0.18 -0.14 0.10
N -0.56 0.23 -0.89
C -1.41 1.19 -0.34
C -1.11 1.33 0.96
O -0.08 0.48 1.26
H 0.72 -1.24 -1.80
H 2.21 -0.70 0.35
H 1.04 -1.96 0.74
H -2.15 1.70 -0.93
H -1.49 1.94 1.77

Rotational constants (GHz): 7.653, 2.092, 1.660

Oc1coc(C(F)(F)F)n1, C4H2F3NO2

12
Oc1coc(C(F)(F)F)n1 C4H2F3NO2
O -1.94 1.99 -0.53
C -0.97 1.07 -0.53
C -0.23 0.62 -1.57
O 0.63 -0.33 -1.06
C 0.33 -0.38 0.24
C 1.12 -1.34 1.08
F 0.74 -1.28 2.34
F 2.42 -1.07 1.01
F 0.95 -2.60 0.65
N -0.61 0.41 0.63
H -2.28 2.06 0.36
H -0.17 0.84 -2.61

Rotational constants (GHz): 3.141, 0.867, 0.770